Proton affinities of CC(=O)SCF, calculated (isolated molecules, 298.15 K, ±0.4 kcal/mol):

| ion formed | atom | proton affinity (kcal/mol) |
| --- | --- | --- |
| CC(=[OH+])SCF | O | 191.5 |
| CC(=O)[SH+]CF | S | 179.9 |